Reaction energies (calculated, isolated molecules, 298.15 K, ±0.6 kcal/mol):

reaction                                                                                       heat of reaction (kcal/mol)  Gibbs energy of reaction (kcal/mol)  log10 K
COP(=O)(CF)OC + chlorine (ClCl) = COP(=O)(CF)OCCl + hydrogen chloride (Cl)                     -29.8                        -28.4                                20.8
COP(=O)(CF)OC + chlorine (ClCl) = COP(=O)(OC)C(F)Cl + hydrogen chloride (Cl)                   -27.3                        -26.3                                19.3
COP(=O)(CF)OC + water (O) = methanol (CO) + COP(=O)(O)CF                                       2.7                          2.1                                  -1.5
COP(=O)(CS)OC + water (O) = methanol (CO) + COP(=O)(O)CS                                       1.5                          0.8                                  -0.6
COP(=O)(CS)OC + chlorine (ClCl) = COP(=O)(OC)C(S)Cl + hydrogen chloride (Cl)                   -25.5                        -24.3                                17.8
COP(=O)(CS)OC + chlorine (ClCl) = COP(=O)(CS)OCCl + hydrogen chloride (Cl)                     -30.3                        -29.2                                21.4
COP(=O)(CSC)OC + water (O) = methanol (CO) + COP(=O)(O)CSC                                     3.4                          2.3                                  -1.7
COP(=O)(CSC)OC + chlorine (ClCl) = COP(=O)(OC)C(Cl)SC + hydrogen chloride (Cl)                 -22.7                        -22.1                                16.2
COP(=O)(CSC)OC + hydrogen peroxide (OO) = COP(=O)(CS(C)=O)OC + water (O)                       -51.8                        -49.9                                36.6
COP(=O)(CSC)OC + chlorine (ClCl) = COP(=O)(CSC)OCCl + hydrogen chloride (Cl)                   -29.9                        -28.7                                21.0
COP(C)(=O)OC + water (O) = methanol (CO) + COP(C)(=O)O                                         2.2                          1.5                                  -1.1
COP(C)(=O)OC + chlorine (ClCl) = COP(C)(=O)OCCl + hydrogen chloride (Cl)                       -30.7                        -29.4                                21.6
COP(C)(=O)OC + chlorine (ClCl) = COP(=O)(CCl)OC + hydrogen chloride (Cl)                       -22.3                        -21.7                                15.9
COP(C)(=O)OCC=O + water (O) = methanol (CO) + CP(=O)(O)OCC=O                                   0.5                          0.2                                  -0.2
COP(C)(=O)OCC=O + hydroxylamine (NO) = COP(C)(=O)OCC=NO + water (O)                            -11.9                        -11.0                                8.0
COP(C)(=O)OCC=O + methylamine (CN) = CN=CCOP(C)(=O)OC + water (O)                              -5.1                         -3.8                                 2.8
COP(C)(=O)OCC=O + water (O) = COP(C)(=O)O + O=CCO                                              0.0                          -1.7                                 1.2
COP(C)(=O)OCC=O + methanol (CO) = COC(O)COP(C)(=O)OC                                           -13.3                        0.5                                  -0.3
COP(C)(=O)OCC=O + hydrogen ([H][H]) = COP(C)(=O)OCCO                                           -22.1                        -13.4                                9.8
COP(C)(=O)OCC=O + chlorine (ClCl) = CP(=O)(OCCl)OCC=O + hydrogen chloride (Cl)                 -28.7                        -27.7                                20.3
COP(C)(=O)OCC=O + hydrogen cyanide (C#N) = COP(C)(=O)OCC(O)C#N                                 -16.3                        -4.8                                 3.5
COP(C)(=O)OCCF + methane (C) = CCOP(C)(=O)OC + fluoromethane (CF)                              5.0                          3.3                                  -2.4
COP(C)(=O)OCCF + water (O) = COP(C)(=O)O + OCCF                                                1.4                          -0.4                                 0.3
COP(C)(=O)OCCF + chlorine (ClCl) = CP(=O)(OCCl)OCCF + hydrogen chloride (Cl)                   -28.7                        -27.7                                20.3
COP(C)(=O)OCCF + water (O) = methanol (CO) + CP(=O)(O)OCCF                                     2.1                          1.3                                  -0.9
COP(C)(=O)OCCF + methane (C) = CCF + COP(C)(=O)OC                                              4.7                          1.6                                  -1.2
COP(C)(=O)OCCF + chlorine (ClCl) = COP(C)(=O)OCC(F)Cl + hydrogen chloride (Cl)                 -30.2                        -29.8                                21.8
COP(C)(=O)OCCO = C=COP(C)(=O)OC + water (O)                                                    11.0                         -0.8                                 0.6
COP(C)(=O)OCCO + water (O) = methanol (CO) + CP(=O)(O)OCCO                                     1.3                          1.6                                  -1.1
COP(C)(=O)OCCO = COP(C)(=O)OCC=O + hydrogen ([H][H])                                           22.1                         13.4                                 -9.8
COP(C)(=O)OCCO + methane (C) = CCOP(C)(=O)OC + methanol (CO)                                   9.0                          6.3                                  -4.6
COP(C)(=O)OCCO + chlorine (ClCl) = COP(=O)(CCl)OCCO + hydrogen chloride (Cl)                   -22.0                        -21.3                                15.6
COP(C)(=O)OCCO + methane (C) = ethanol (CCO) + COP(C)(=O)OC                                    9.5                          6.1                                  -4.4
COP(C)(=O)OCCO + water (O) = COP(C)(=O)O + ethylene glycol (OCCO)                              4.9                          3.0                                  -2.2
COP(C)(=O)OCCO + chlorine (ClCl) = COP(C)(=O)OC(Cl)CO + hydrogen chloride (Cl)                 -29.3                        -28.2                                20.7
COP(C)(=O)OCF + chlorine (ClCl) = COP(C)(=O)OC(F)Cl + hydrogen chloride (Cl)                   -29.4                        -28.7                                21.0
COP(C)(=O)OCF + water (O) = methanol (CO) + CP(=O)(O)OCF                                       3.5                          2.3                                  -1.7
COP(C)(=O)OCF + water (O) = COP(C)(=O)O + OCF                                                  0.2                          -1.2                                 0.9
COP(C)(=O)OCF + chlorine (ClCl) = CP(=O)(OCF)OCCl + hydrogen chloride (Cl)                     -26.8                        -25.7                                18.8
COP(C)(=O)OCSC + water (O) = COP(C)(=O)O + CSCO                                                1.4                          -0.5                                 0.4
COP(C)(=O)OCSC + hydrogen peroxide (OO) = COP(C)(=O)OCS(C)=O + water (O)                       -50.4                        -48.5                                35.6
COP(C)(=O)OCSC + chlorine (ClCl) = COP(=O)(CCl)OCSC + hydrogen chloride (Cl)                   -21.7                        -21.4                                15.7
COP(C)(=O)OCSC + water (O) = methanol (CO) + CSCOP(C)(=O)O                                     2.1                          1.1                                  -0.8
COP(C)(=O)OCSC + chlorine (ClCl) = COP(C)(=O)OCSCCl + hydrogen chloride (Cl)                   -27.5                        -26.3                                19.3
C#CCCP(C)(C)=O + methane (C) = acetylene (C#C) + CCCP(C)(C)=O                                  6.6                          6.1                                  -4.5
C#CCCP(C)(C)=O + chlorine (ClCl) = C#CC(Cl)CP(C)(C)=O + hydrogen chloride (Cl)                 -26.3                        -25.8                                18.9
C#CCCP(C)(C)=O + methane (C) = ethylacetylene (C#CCC) + trimethylphosphine oxide (CP(C)(C)=O)  1.0                          -0.7                                 0.5
C#CCCP(C)(C)=O + chlorine (ClCl) = C#CCCP(C)(=O)CCl + hydrogen chloride (Cl)                   -25.4                        -24.6                                18.1
C#CCCP(C)(C)=O + hydrogen ([H][H]) = C=CCCP(C)(C)=O                                            -40.3                        -32.0                                23.5
C#CCP(C)(C)=O + methane (C) = propyne (C#CC) + trimethylphosphine oxide (CP(C)(C)=O)           1.5                          0.9                                  -0.7
C#CCP(C)(C)=O + chlorine (ClCl) = C#CC(Cl)P(C)(C)=O + hydrogen chloride (Cl)                   -22.6                        -22.1                                16.2
C#CCP(C)(C)=O + chlorine (ClCl) = C#CCP(C)(=O)CCl + hydrogen chloride (Cl)                     -23.0                        -22.4                                16.4
C#CCP(C)(C)=O + methane (C) = acetylene (C#C) + CCP(C)(C)=O                                    7.8                          7.7                                  -5.6
C#CCP(C)(C)=O + hydrogen ([H][H]) = C=CCP(C)(C)=O                                              -39.8                        -31.2                                22.9
CC(=O)CP(C)(C)=O + methane (C) = ethane (CC) + CP(C)(=O)CC=O                                   11.8                         10.6                                 -7.8
CC(=O)CP(C)(C)=O + methanol (CO) = COC(C)(O)CP(C)(C)=O                                         -8.3                         5.5                                  -4.0
CC(=O)CP(C)(C)=O + hydrogen cyanide (C#N) = CC(O)(C#N)CP(C)(C)=O                               -13.1                        -0.7                                 0.5
CC(=O)CP(C)(C)=O + methylamine (CN) = CN=C(C)CP(C)(C)=O + water (O)                            -0.4                         0.6                                  -0.4
CC(=O)CP(C)(C)=O + chlorine (ClCl) = CP(C)(=O)CC(=O)CCl + hydrogen chloride (Cl)               -25.2                        -24.5                                18.0
CC(=O)CP(C)(C)=O + hydroxylamine (NO) = CC(CP(C)(C)=O)=NO + water (O)                          -11.2                        -9.2                                 6.7
CC(=O)CP(C)(C)=O + water (O) = CC(O)(O)CP(C)(C)=O                                              -8.9                         3.7                                  -2.7
CC(=O)CP(C)(C)=O + chlorine (ClCl) = CC(=O)C(Cl)P(C)(C)=O + hydrogen chloride (Cl)             -24.8                        -24.2                                17.7